Isomers, computed (isolated molecules, 298.15 K, from a machine-learned potential, ±0.9 kJ/mol):

**C14H20N2**

isomer: enthalpy above the lowest of these (kJ/mol)
- c1ccc2c(c1)CCC[C@H]1NCNCC[C@@H]21: 9.9
- c1ccc2c(c1)CCC[C@H]1NCNCC[C@H]21: 0.0

**C8H14O5S**

- CS(=O)(=O)[C@H]1CC[C@@H](O)C[C@H]1C(=O)O: 6.0
- CS(=O)(=O)[C@H]1CC[C@H](O)C[C@H]1C(=O)O: 1.7
- CS(=O)(=O)[C@H]1CC[C@@H](O)C[C@@H]1C(=O)O: 0.1
- CS(=O)(=O)[C@H]1CC[C@H](O)C[C@@H]1C(=O)O: 0.0

**C7H7NO3**

- O=C1N[C@H](O)[C@H]1c1ccco1: 5.4
- O=C1N[C@H](O)[C@@H]1c1ccco1: 0.0

**C4H4ClNO3**

- O=C1NC(=O)[C@@H](Cl)[C@H]1O: 6.2
- O=C1NC(=O)[C@H](Cl)[C@H]1O: 0.0